**Computed effects of one substituent (isolated molecules, 298.15 K, machine-learned potential, ±0.5 kcal/mol)**

Bond dissociation enthalpy

substituent  molecule                             product                                    bond dissociation enthalpy (kcal/mol)
tert-butyl   CC(=O)c1cccc(NC(=O)CC(C)(C)C)c1      CC(=O)c1cccc([NH])c1 + CC(C)(C)C[C]=O      83.8
H            CC(=O)Nc1cccc(C(C)=O)c1              C[C]=O + CC(=O)c1cccc([NH])c1              83.8
cyclopropyl  CC(=O)c1cccc(NC(=O)CC2CC2)c1         CC(=O)c1cccc([NH])c1 + O=[C]CC1CC1         85.3
nitro        CC(=O)c1cccc(NC(=O)C[N+](=O)[O-])c1  CC(=O)c1cccc([NH])c1 + O=[C]C[N+](=O)[O-]  87.0
formyl       CC(=O)c1cccc(NC(=O)CC=O)c1           CC(=O)c1cccc([NH])c1 + O=[C]CC=O           87.0
methoxy      COCC(=O)Nc1cccc(C(C)=O)c1            COC[C]=O + CC(=O)c1cccc([NH])c1            87.2
ethynyl      C#CCC(=O)Nc1cccc(C(C)=O)c1           C#CC[C]=O + CC(=O)c1cccc([NH])c1           87.4
carbamoyl    CC(=O)c1cccc(NC(=O)CC(N)=O)c1        CC(=O)c1cccc([NH])c1 + NC(=O)C[C]=O        87.6

substituent          molecule                      product                               bond dissociation enthalpy (kcal/mol)
trimethylsilyl       CN(C)c1ccc([Si](C)(C)C)cc1    CN(C)c1c[c]c([Si](C)(C)C)cc1 + [H]    110.3
acetamido            CC(=O)Nc1ccc(N(C)C)cc1        CC(=O)Nc1[c]cc(N(C)C)cc1 + [H]        112.5
dimethoxyphosphoryl  COP(=O)(OC)c1ccc(N(C)C)cc1    COP(=O)(OC)c1[c]cc(N(C)C)cc1 + [H]    112.8
mercapto             CN(C)c1ccc(S)cc1              CN(C)c1c[c]c(S)cc1 + [H]              112.9
nitroamino           CN(C)c1ccc(N[N+](=O)[O-])cc1  CN(C)c1c[c]c(N[N+](=O)[O-])cc1 + [H]  113.2
bromo                CN(C)c1ccc(Br)cc1             CN(C)c1c[c]c(Br)cc1 + [H]             113.5
nitrooxy             CN(C)c1ccc(O[N+](=O)[O-])cc1  CN(C)c1c[c]c(O[N+](=O)[O-])cc1 + [H]  114.4
nitro                CN(C)c1ccc([N+](=O)[O-])cc1   CN(C)c1c[c]c([N+](=O)[O-])cc1 + [H]   115.1

Deprotonation enthalpy

substituent    molecule               product                    deprotonation enthalpy (kcal/mol)
carbamoyl      NC(=O)COC[N+](=O)[O-]  NC(=O)CO[CH-][N+](=O)[O-]  340.9
cyano          N#CCOC[N+](=O)[O-]     N#CCO[CH-][N+](=O)[O-]     345.4
chloro         O=[N+]([O-])COCCl      O=[N+]([O-])[CH-]OCCl      349.0
methylthio     CSCOC[N+](=O)[O-]      CSCO[CH-][N+](=O)[O-]      352.6
amino          NCOC[N+](=O)[O-]       NCO[CH-][N+](=O)[O-]       352.7
dimethylamino  CN(C)COC[N+](=O)[O-]   CN(C)CO[CH-][N+](=O)[O-]   355.0
H              COC[N+](=O)[O-]        CO[CH-][N+](=O)[O-]        355.0
ethyl          CCCOC[N+](=O)[O-]      CCCO[CH-][N+](=O)[O-]      356.9